**Computed bond dissociation enthalpy by substituent (isolated molecules, 298.15 K, machine-learned potential, ±0.03 eV)**

substituent: molecule | product | bond dissociation enthalpy (eV)
- aminomethyl: Cc1cccc(CCCN)c1 | Cc1[c]c(CCCN)ccc1 + [H] | 4.866
- carbamoyl: Cc1cccc(CCC(N)=O)c1 | Cc1[c]c(CCC(N)=O)ccc1 + [H] | 4.870
- mercapto: Cc1cccc(CCS)c1 | Cc1[c]c(CCS)ccc1 + [H] | 4.870
- methoxycarbonyl: COC(=O)CCc1cccc(C)c1 | COC(=O)CCc1[c]c(C)ccc1 + [H] | 4.870
- nitro: Cc1cccc(CC[N+](=O)[O-])c1 | Cc1[c]c(CC[N+](=O)[O-])ccc1 + [H] | 4.877
- trifluoromethyl: Cc1cccc(CCC(F)(F)F)c1 | Cc1[c]c(CCC(F)(F)F)ccc1 + [H] | 4.880
- cyano: Cc1cccc(CCC#N)c1 | Cc1[c]c(CCC#N)ccc1 + [H] | 4.880
- phenyl: Cc1cccc(CCc2ccccc2)c1 | Cc1[c]c(CCc2ccccc2)ccc1 + [H] | 4.881